Bonds broken and formed (calculated, gas phase, 298.15 K, bond dissociation enthalpies in kJ/mol, ±2 kJ/mol)

C=CCc1cnc[nH]1 + water (O) → Oc1cnc[nH]1 + propene (C=CC); broken C-C in C=CCc1cnc[nH]1 406.1, O-H in water (O) 496.4; formed C-O in Oc1cnc[nH]1 480.9, C-H in propene (C=CC) 365.6; ΔH 902.5 - 846.5 = 56.0 kJ/mol